Conformers of OCc1ccc2cc(Cl)oc2c1, computed (gas phase, atoms numbered as in the SMILES, hydrogens last, ±0.1 kcal/mol):

conformer: shape | ΔE (kcal/mol)
- 1: H13-O1-C2-C3 54°; O1-C2-C3-C4 53° | 0.00
- 2: H13-O1-C2-C3 179°; O1-C2-C3-C4 179° | 0.70
- 3: H13-O1-C2-C3 173°; O1-C2-C3-C4 -33° | 1.17